Electron affinities of radicals, calculated (isolated molecules, 298.15 K, ±2 kJ/mol)

radical: anion; electron affinity (kJ/mol)
C[N]C1CC(C)C1(C)F: C[N-]C1CC(C)C1(C)F; 99
C#Cc1cc(C[NH])cc(C(N)=O)c1: C#Cc1cc(C[NH-])cc(C(N)=O)c1; 148
CN(CCCO)C(=O)[CH]S: CN(CCCO)C(=O)[CH-]S; 178
O=[N+]([O-])CCCCC[S]: O=[N+]([O-])CCCCC[S-]; 233
[CH2]C(=O)OC=CC([SiH3])OC=C: C=COC([SiH3])C=COC([CH2-])=O; 241
CN(CCC[O])C(=O)CS: CN(CCC[O-])C(=O)CS; 252
CN(CCCO)C(=O)C[S]: CN(CCCO)C(=O)C[S-]; 256
CC(C[Si](C)(C)C)c1ccc(C([NH])=O)cc1P(C)C: CC(C[Si](C)(C)C)c1ccc(C([NH-])=O)cc1P(C)C; 306
C#Cc1cc(CN)cc(C([NH])=O)c1: C#Cc1cc(CN)cc(C([NH-])=O)c1; 315
[C]#Cc1cc(CN)cc(C(N)=O)c1: [C-]#Cc1cc(CN)cc(C(N)=O)c1; 336
CCC1=NN=N[N]1: CCc1nnn[n-]1; 375